## Effects of one substituent (calculated, gas phase, 298.15 K, machine-learned potential, ±0.5 kcal/mol)

### Bond dissociation enthalpy

substituent	molecule	product	bond dissociation enthalpy (kcal/mol)
methylthio	C=CC(C)CCSC	[CH2]C(C=C)CCSC + [H]	101.7
dimethylamino	C=CC(C)CCN(C)C	[CH2]C(C=C)CCN(C)C + [H]	101.8
H	C=CC(C)CC	[CH2]C(C=C)CC + [H]	101.9
phenyl	C=CC(C)CCc1ccccc1	[CH2]C(C=C)CCc1ccccc1 + [H]	101.9
cyclopropyl	C=CC(C)CCC1CC1	[CH2]C(C=C)CCC1CC1 + [H]	101.9
methoxy	C=CC(C)CCOC	[CH2]C(C=C)CCOC + [H]	101.9
tert-butyl	C=CC(C)CCC(C)(C)C	[CH2]C(C=C)CCC(C)(C)C + [H]	101.9
ethyl	C=CC(C)CCCC	[CH2]C(C=C)CCCC + [H]	101.9
ethynyl	C#CCCC(C)C=C	C#CCCC([CH2])C=C + [H]	101.9
benzyl	C=CC(C)CCCc1ccccc1	[CH2]C(C=C)CCCc1ccccc1 + [H]	101.9
hydroxymethyl	C=CC(C)CCCO	[CH2]C(C=C)CCCO + [H]	101.9
amino	C=CC(C)CCN	[CH2]C(C=C)CCN + [H]	102.0
fluoro	C=CC(C)CCF	[CH2]C(C=C)CCF + [H]	102.0
acetamido	C=CC(C)CCNC(C)=O	[CH2]C(C=C)CCNC(C)=O + [H]	102.0
chloro	C=CC(C)CCCl	[CH2]C(C=C)CCCl + [H]	102.0
isopropyl	C=CC(C)CCC(C)C	[CH2]C(C=C)CCC(C)C + [H]	102.0
bromo	C=CC(C)CCBr	[CH2]C(C=C)CCBr + [H]	102.0
acetyl	C=CC(C)CCC(C)=O	[CH2]C(C=C)CCC(C)=O + [H]	102.0
methyl	C=CC(C)CCC	[CH2]C(C=C)CCC + [H]	102.0
carbamoyl	C=CC(C)CCC(N)=O	[CH2]C(C=C)CCC(N)=O + [H]	102.0
carboxy	C=CC(C)CCC(=O)O	[CH2]C(C=C)CCC(=O)O + [H]	102.0
formyl	C=CC(C)CCC=O	[CH2]C(C=C)CCC=O + [H]	102.0
hydroxy	C=CC(C)CCO	[CH2]C(C=C)CCO + [H]	102.1
cyano	C=CC(C)CCC#N	[CH2]C(C=C)CCC#N + [H]	102.1
mercapto	C=CC(C)CCS	[CH2]C(C=C)CCS + [H]	102.1
methoxycarbonyl	C=CC(C)CCC(=O)OC	[CH2]C(C=C)CCC(=O)OC + [H]	102.1
aminomethyl	C=CC(C)CCCN	[CH2]C(C=C)CCCN + [H]	102.2
nitro	C=CC(C)CC[N+](=O)[O-]	[CH2]C(C=C)CC[N+](=O)[O-] + [H]	102.2
trifluoromethyl	C=CC(C)CCC(F)(F)F	[CH2]C(C=C)CCC(F)(F)F + [H]	102.2
methylsulfonyl	C=CC(C)CCS(C)(=O)=O	[CH2]C(C=C)CCS(C)(=O)=O + [H]	102.4
vinyl	C=CCCC(C)C=C	[CH2]C(C=C)CCC=C + [H]	102.4
acetoxy	C=CC(C)CCOC(C)=O	[CH2]C(C=C)CCOC(C)=O + [H]	102.7

substituent	molecule	product	bond dissociation enthalpy (kcal/mol)
bromo	CC(C)(C)CCCBr	[CH2]C(C)(C)C + [CH2]CBr	87.1
methylthio	CSCCCC(C)(C)C	[CH2]CSC + [CH2]C(C)(C)C	87.9
mercapto	CC(C)(C)CCCS	[CH2]C(C)(C)C + [CH2]CS	88.1
tert-butyl	CC(C)(C)CCCC(C)(C)C	[CH2]C(C)(C)C + [CH2]CC(C)(C)C	88.1
H	CCCC(C)(C)C	[CH2]C + [CH2]C(C)(C)C	88.2
aminomethyl	CC(C)(C)CCCCN	[CH2]C(C)(C)C + [CH2]CCN	88.4
methylsulfonyl	CC(C)(C)CCCS(C)(=O)=O	[CH2]C(C)(C)C + [CH2]CS(C)(=O)=O	88.5
dimethylamino	CN(C)CCCC(C)(C)C	[CH2]CN(C)C + [CH2]C(C)(C)C	88.5
isopropyl	CC(C)CCCC(C)(C)C	[CH2]CC(C)C + [CH2]C(C)(C)C	88.6
ethyl	CCCCCC(C)(C)C	[CH2]CCC + [CH2]C(C)(C)C	88.6
methyl	CCCCC(C)(C)C	[CH2]CC + [CH2]C(C)(C)C	88.6
formyl	CC(C)(C)CCCC=O	[CH2]C(C)(C)C + [CH2]CC=O	88.7
cyclopropyl	CC(C)(C)CCCC1CC1	[CH2]C(C)(C)C + [CH2]CC1CC1	88.8
hydroxymethyl	CC(C)(C)CCCCO	[CH2]C(C)(C)C + [CH2]CCO	88.8
allyl	C=CCCCCC(C)(C)C	[CH2]CCC=C + [CH2]C(C)(C)C	88.8
chloro	CC(C)(C)CCCCl	[CH2]C(C)(C)C + [CH2]CCl	88.8
hydroxy	CC(C)(C)CCCO	[CH2]C(C)(C)C + [CH2]CO	88.9
2-oxopropyl	CC(=O)CCCCC(C)(C)C	[CH2]CCC(C)=O + [CH2]C(C)(C)C	88.9
amino	CC(C)(C)CCCN	[CH2]C(C)(C)C + [CH2]CN	88.9
methoxymethyl	COCCCCC(C)(C)C	[CH2]CCOC + [CH2]C(C)(C)C	88.9
acetyl	CC(=O)CCCC(C)(C)C	[CH2]CC(C)=O + [CH2]C(C)(C)C	88.9
benzyl	CC(C)(C)CCCCc1ccccc1	[CH2]C(C)(C)C + [CH2]CCc1ccccc1	89.0
vinyl	C=CCCCC(C)(C)C	[CH2]CC=C + [CH2]C(C)(C)C	89.0
carboxy	CC(C)(C)CCCC(=O)O	[CH2]C(C)(C)C + [CH2]CC(=O)O	89.2
methoxycarbonyl	COC(=O)CCCC(C)(C)C	[CH2]CC(=O)OC + [CH2]C(C)(C)C	89.2
carbamoyl	CC(C)(C)CCCC(N)=O	[CH2]C(C)(C)C + [CH2]CC(N)=O	89.3
cyanomethyl	CC(C)(C)CCCCC#N	[CH2]C(C)(C)C + [CH2]CCC#N	89.4
phenyl	CC(C)(C)CCCc1ccccc1	[CH2]C(C)(C)C + [CH2]Cc1ccccc1	89.5
methoxy	COCCCC(C)(C)C	[CH2]COC + [CH2]C(C)(C)C	89.6
acetamido	CC(=O)NCCCC(C)(C)C	[CH2]CNC(C)=O + [CH2]C(C)(C)C	89.6
ethynyl	C#CCCCC(C)(C)C	C#CC[CH2] + [CH2]C(C)(C)C	89.9
fluoro	CC(C)(C)CCCF	[CH2]C(C)(C)C + [CH2]CF	89.9
acetoxy	CC(=O)OCCCC(C)(C)C	[CH2]COC(C)=O + [CH2]C(C)(C)C	90.0
trifluoromethyl	CC(C)(C)CCCC(F)(F)F	[CH2]C(C)(C)C + [CH2]CC(F)(F)F	90.0
phenoxy	CC(C)(C)CCCOc1ccccc1	[CH2]C(C)(C)C + [CH2]COc1ccccc1	90.1
cyano	CC(C)(C)CCCC#N	[CH2]C(C)(C)C + [CH2]CC#N	90.6
nitro	CC(C)(C)CCC[N+](=O)[O-]	[CH2]C(C)(C)C + [CH2]C[N+](=O)[O-]	90.9

### Proton affinity

substituent	molecule	product	proton affinity (kcal/mol)
nitro	O=[N+]([O-])c1cc(C(F)(F)F)on1	O=[N+]([O-])c1cc(C(F)(F)F)o[nH+]1	178.1
cyano	N#Cc1cc(C(F)(F)F)on1	N#Cc1cc(C(F)(F)F)o[nH+]1	178.6
trifluoromethyl	FC(F)(F)c1cc(C(F)(F)F)on1	FC(F)(F)c1cc(C(F)(F)F)o[nH+]1	183.3
fluoro	Fc1cc(C(F)(F)F)on1	Fc1cc(C(F)(F)F)o[nH+]1	185.1
formyl	O=Cc1cc(C(F)(F)F)on1	O=Cc1cc(C(F)(F)F)o[nH+]1	186.3
methylsulfonyl	CS(=O)(=O)c1cc(C(F)(F)F)on1	CS(=O)(=O)c1cc(C(F)(F)F)o[nH+]1	187.3
chloro	FC(F)(F)c1cc(Cl)no1	FC(F)(F)c1cc(Cl)[nH+]o1	189.2
carboxy	O=C(O)c1cc(C(F)(F)F)on1	O=C(O)c1cc(C(F)(F)F)o[nH+]1	190.2
carbamoyl	NC(=O)c1cc(C(F)(F)F)on1	NC(=O)c1cc(C(F)(F)F)o[nH+]1	190.7
bromo	FC(F)(F)c1cc(Br)no1	FC(F)(F)c1cc(Br)[nH+]o1	190.7
acetyl	CC(=O)c1cc(C(F)(F)F)on1	CC(=O)c1cc(C(F)(F)F)o[nH+]1	191.0
H	FC(F)(F)c1ccno1	FC(F)(F)c1cc[nH+]o1	191.9
methoxycarbonyl	COC(=O)c1cc(C(F)(F)F)on1	COC(=O)c1cc(C(F)(F)F)o[nH+]1	194.2
hydroxy	Oc1cc(C(F)(F)F)on1	Oc1cc(C(F)(F)F)o[nH+]1	194.2
ethynyl	C#Cc1cc(C(F)(F)F)on1	C#Cc1cc(C(F)(F)F)o[nH+]1	194.3
mercapto	FC(F)(F)c1cc(S)no1	FC(F)(F)c1cc(S)[nH+]o1	194.9
vinyl	C=Cc1cc(C(F)(F)F)on1	C=Cc1cc(C(F)(F)F)o[nH+]1	198.8
methoxy	COc1cc(C(F)(F)F)on1	COc1cc(C(F)(F)F)o[nH+]1	199.0
methylthio	CSc1cc(C(F)(F)F)on1	CSc1cc(C(F)(F)F)o[nH+]1	199.5
ethyl	CCc1cc(C(F)(F)F)on1	CCc1cc(C(F)(F)F)o[nH+]1	200.2
hydroxymethyl	OCc1cc(C(F)(F)F)on1	OCc1cc(C(F)(F)F)o[nH+]1	201.2
isopropyl	CC(C)c1cc(C(F)(F)F)on1	CC(C)c1cc(C(F)(F)F)o[nH+]1	201.5
acetoxy	CC(=O)Oc1cc(C(F)(F)F)on1	CC(=O)Oc1cc(C(F)(F)F)o[nH+]1	202.0
phenyl	FC(F)(F)c1cc(-c2ccccc2)no1	FC(F)(F)c1cc(-c2ccccc2)[nH+]o1	202.9
cyclopropyl	FC(F)(F)c1cc(C2CC2)no1	FC(F)(F)c1cc(C2CC2)[nH+]o1	203.4
tert-butyl	CC(C)(C)c1cc(C(F)(F)F)on1	CC(C)(C)c1cc(C(F)(F)F)o[nH+]1	203.5
amino	Nc1cc(C(F)(F)F)on1	Nc1cc(C(F)(F)F)o[nH+]1	204.0
benzyl	FC(F)(F)c1cc(Cc2ccccc2)no1	FC(F)(F)c1cc(Cc2ccccc2)[nH+]o1	204.6
aminomethyl	NCc1cc(C(F)(F)F)on1	NCc1cc(C(F)(F)F)o[nH+]1	205.1
acetamido	CC(=O)Nc1cc(C(F)(F)F)on1	CC(=O)Nc1cc(C(F)(F)F)o[nH+]1	206.6
dimethylamino	CN(C)c1cc(C(F)(F)F)on1	CN(C)c1cc(C(F)(F)F)o[nH+]1	211.6